Electron affinities of radicals (computed, isolated molecules, 298.15 K, machine-learned potential, ±0.6 kcal/mol):

radical: anion | electron affinity (kcal/mol)
- [CH2]C(=O)C1CCCC(C(=O)Cn2cncn2)O1: [CH2-]C(=O)C1CCCC(C(=O)Cn2cncn2)O1 | 60.6
- CC(=O)C1CCCC(C(=O)[CH]n2cncn2)O1: CC(=O)C1CCCC(C(=O)[CH-]n2cncn2)O1 | 64.0
- [CH2]C(=O)N1CCOC(C(C)(C)C)C1: [CH2-]C(=O)N1CCOC(C(C)(C)C)C1 | 41.3